Distorted molecules: calculated positions (Å) and forces (eV/Å, ±0.009); atoms in the order of the SMILES, hydrogens last

## CC(=O)c1ccc(Br)o1

Energy above the relaxed shape: 0.45 eV

atom x y z Fx Fy Fz
C1 -1.88 0.09 1.42 0.02 -0.02 -0.08
C2 -0.52 -0.54 1.32 0.16 -0.07 0.01
O3 -0.07 -1.29 2.16 -0.02 -0.01 0.02
C4 0.28 -0.22 0.13 -2.72 1.21 0.31
C5 1.46 -0.56 -0.31 5.36 -5.08 3.71
C6 1.79 0.01 -1.50 -0.20 1.35 -2.01
C7 0.68 0.75 -1.77 -0.39 0.38 -0.29
Br8 0.26 1.85 -3.19 -0.03 0.04 -0.03
O9 -0.25 0.63 -0.80 -0.58 0.58 -0.44
H10 -2.49 -0.20 0.57 0.01 0.01 0.01
H11 -1.80 1.17 1.41 0.00 0.02 0.00
H12 -2.35 -0.24 2.35 -0.01 -0.01 0.02
H13 2.16 -1.30 0.29 -1.59 1.68 -1.38
H14 2.67 -0.07 -2.12 -0.01 -0.09 0.14

## COCCC(=O)C[C@@H](O)c1ccccc1

Energy above the relaxed shape: 1.36 eV

atom x y z Fx Fy Fz
C1 -1.67 -3.32 -2.04 -0.06 -0.01 0.01
O2 -0.79 -2.77 -1.07 0.04 0.00 0.03
C3 -0.80 -3.52 0.12 -0.12 -0.04 -0.09
C4 0.09 -2.81 1.11 -0.60 0.36 0.40
C5 -0.46 -1.42 1.36 -5.81 0.80 3.61
O6 -1.69 -1.24 2.12 7.21 -1.00 -4.39
C7 0.30 -0.26 0.77 -0.67 -0.11 0.43
C8 -0.45 1.06 0.86 -0.06 0.17 0.10
O9 -0.72 1.41 2.20 0.12 0.04 -0.14
C10 0.35 2.17 0.21 0.01 -0.02 -0.02
C11 0.47 2.21 -1.18 0.00 -0.01 0.03
C12 1.23 3.19 -1.79 -0.01 -0.01 -0.02
C13 1.89 4.15 -1.02 -0.01 0.00 0.02
C14 1.76 4.11 0.36 0.03 0.03 -0.01
C15 1.00 3.13 0.98 -0.02 -0.01 0.01
H16 -1.37 -4.34 -2.29 0.00 0.00 0.00
H17 -1.61 -2.69 -2.92 0.01 0.00 0.01
H18 -2.70 -3.33 -1.67 0.04 0.00 -0.01
H19 -0.44 -4.54 -0.07 0.03 0.00 0.02
H20 -1.82 -3.58 0.52 0.03 0.02 0.01
H21 1.11 -2.76 0.73 -0.02 0.13 0.01
H22 0.09 -3.35 2.06 -0.02 -0.03 -0.01
H23 0.54 -0.51 -0.26 -0.03 -0.09 -0.03
H24 1.26 -0.17 1.30 -0.02 -0.04 0.04
H25 -1.40 0.95 0.31 0.02 -0.03 0.00
H26 -1.26 0.69 2.54 -0.10 -0.15 0.02
H27 -0.05 1.47 -1.78 0.00 0.01 0.00
H28 1.31 3.21 -2.87 0.00 0.01 -0.01
H29 2.48 4.91 -1.50 0.00 0.00 0.00
H30 2.26 4.86 0.97 0.00 -0.01 -0.01
H31 0.89 3.10 2.05 0.00 0.00 0.00

## COc1ccc([C@@H](O)[C@@H](C)O)cc1

Energy above the relaxed shape: 4.22 eV

atom x y z Fx Fy Fz
C1 2.50 -0.70 3.52 -5.63 2.47 12.09
O2 1.76 0.41 3.17 1.05 0.69 1.25
C3 1.01 0.20 2.14 -2.44 -1.42 -2.25
C4 0.96 -1.08 1.49 -1.00 1.17 -1.41
C5 0.09 -1.15 0.31 0.82 -0.44 0.54
C6 -0.64 -0.09 -0.13 -0.65 2.11 1.65
C7 -1.47 -0.18 -1.43 -1.83 3.31 4.60
O8 -2.91 0.25 -1.15 3.14 2.29 -4.47
C9 -1.05 0.73 -2.47 3.78 -1.36 -3.59
C10 0.37 0.27 -2.94 -0.25 -1.74 -2.79
O11 -1.93 0.44 -3.64 0.30 2.12 2.74
C12 -0.66 1.17 0.76 -2.42 -2.71 -7.14
C13 0.13 1.30 1.77 2.59 -3.19 1.21
H14 1.83 -1.56 3.82 0.67 0.70 -0.63
H15 3.16 -0.91 2.91 6.87 -2.15 -5.98
H16 2.94 -0.31 4.74 -0.71 -1.47 -3.90
H17 1.55 -1.99 1.73 -0.58 1.27 -0.06
H18 0.04 -2.07 -0.31 0.25 0.41 0.61
H19 -1.53 -1.15 -1.67 0.11 -3.06 -1.49
H20 -3.20 -0.18 -0.44 -1.65 -2.60 4.31
H21 -0.78 1.77 -2.15 -1.59 -0.37 -0.30
H22 0.79 0.81 -3.85 -0.84 -0.18 1.39
H23 0.42 -0.83 -3.31 -0.74 1.55 0.59
H24 1.09 0.25 -2.17 0.90 0.58 1.19
H25 -2.71 0.71 -3.12 -0.70 -0.47 -1.31
H26 -1.22 1.96 0.24 -0.02 -0.05 1.03
H27 0.05 2.17 2.26 0.56 2.53 2.11

## CS/C=N/CC(C)C

Energy above the relaxed shape: 1.20 eV

atom x y z Fx Fy Fz
C1 2.36 2.79 -0.23 -3.49 -1.49 0.66
S2 3.19 1.32 0.33 0.59 0.40 0.02
C3 1.87 0.37 0.76 -5.48 -1.31 -0.31
N4 0.57 0.64 0.57 3.87 1.39 0.62
C5 -0.45 -0.31 0.96 1.24 1.38 1.76
C6 -1.29 -0.50 -0.24 -0.60 -4.70 1.00
C7 -2.43 -1.41 0.23 -0.69 -2.30 1.85
C8 -0.53 -1.19 -1.33 0.43 -0.55 -1.88
H9 1.69 2.54 -1.11 0.69 0.39 1.09
H10 1.75 3.28 0.59 0.57 -0.74 -0.93
H11 3.11 3.41 -0.51 2.28 2.11 -1.05
H12 2.03 -0.65 1.11 0.90 -0.03 0.30
H13 -1.05 0.11 1.83 0.70 -0.35 -1.12
H14 0.02 -1.23 1.34 -0.35 -0.23 -0.28
H15 -1.76 0.34 -0.55 -0.89 3.14 -1.04
H16 -3.13 -1.73 -0.57 0.32 0.40 0.32
H17 -3.04 -0.98 1.11 0.86 -0.41 -1.44
H18 -2.00 -2.43 0.68 -0.71 2.04 -0.96
H19 -0.07 -2.16 -1.04 -0.36 0.65 0.20
H20 -1.15 -1.42 -2.23 -0.03 0.11 0.81
H21 0.26 -0.57 -1.76 0.14 0.08 0.38